Isomers (computed, isolated molecules, 298.15 K)

**C9H17NO (±0.2 kcal/mol)**

isomer	relative enthalpy (kcal/mol)
CC(=O)NC/C=C\C(C)(C)C	4.4
CC(=O)NC/C=C/C(C)(C)C	0.0

**C5H11BO2S (±0.19 kcal/mol)**

isomer	relative enthalpy (kcal/mol)
CS[C@@H]1CC[C@H]1B(O)O	0.9
CS[C@@H]1CC[C@@H]1B(O)O	0.0

**C17H19FN2O2S (±1 kcal/mol)**

isomer	relative enthalpy (kcal/mol)
COc1cccc2cnnc(S[C@@H]3CCCC[C@@](F)(C=O)C3)c12	25.0
CC(C)c1cc(F)ccc1S(=O)(=O)[C@@H]1CNCc2cccnc21	0.0

**C11H15F2N5O3 (±0.3 kcal/mol)**

isomer	relative enthalpy (kcal/mol)
O=[N+]([O-])[C@@](CC(F)F)(c1ncncn1)[C@H]1CCCNOC1	0.1
O=[N+]([O-])[C@@](CC(F)F)(c1ncncn1)[C@@H]1CCCNOC1	0.0

**C10H12F3N (±0.6 kcal/mol)**

isomer	relative enthalpy (kcal/mol)
CC(C)(C)c1cnccc1C(F)(F)F	11.5
CC(C)(C)c1ccncc1C(F)(F)F	10.4
CC(C)(C)c1ccc(C(F)(F)F)nc1	2.3
CC(C)(C)c1ccnc(C(F)(F)F)c1	2.2
CC(C)(C)c1cccc(C(F)(F)F)n1	0.0
CC(C)(C)c1ccc(C(F)(F)F)cn1	0.0

**C15H28N2O2 (±0.3 kcal/mol)**

isomer	relative enthalpy (kcal/mol)
C=CCC[C@@]1(C(C)(C)CO)CCCN[C@@H]1NC(C)=O	2.9
C=CCC[C@@]1(C(C)(C)CO)CCCN[C@H]1NC(C)=O	0.0